Calculated enthalpies of homolysis (isolated molecules, 298.15 K, ±1.8 kJ/mol):

N#Cc1ccc(CC(=O)Cl)cc1

bond	radicals formed	enthalpy of homolysis (kJ/mol)
C-C	[C]#N + O=C(Cl)Cc1cc[c]cc1	557.6
C-C	N#Cc1cc[c]cc1 + [CH2]C(=O)Cl	407.5
C-C	[CH2]c1ccc(C#N)cc1 + O=[C]Cl	302.0
C-Cl	N#Cc1ccc(C[C]=O)cc1 + [Cl]	350.3
C-H	N#Cc1[c]cc(CC(=O)Cl)cc1 + [H]	480.1
C-H	N#Cc1c[c]c(CC(=O)Cl)cc1 + [H]	475.1
C-H	N#Cc1ccc([CH]C(=O)Cl)cc1 + [H]	350.5

Nc1ccc(CC(=O)Cl)cc1

bond	radicals formed	enthalpy of homolysis (kJ/mol)
C-N	[NH2] + O=C(Cl)Cc1cc[c]cc1	438.6
C-C	Nc1cc[c]cc1 + [CH2]C(=O)Cl	414.8
C-C	[CH2]c1ccc(N)cc1 + O=[C]Cl	308.3
C-Cl	Nc1ccc(C[C]=O)cc1 + [Cl]	353.4
N-H	[NH]c1ccc(CC(=O)Cl)cc1 + [H]	383.0
C-H	Nc1[c]cc(CC(=O)Cl)cc1 + [H]	474.7
C-H	Nc1c[c]c(CC(=O)Cl)cc1 + [H]	472.2
C-H	Nc1ccc([CH]C(=O)Cl)cc1 + [H]	335.9

O=C(Cl)CB(O)O

bond	radicals formed	enthalpy of homolysis (kJ/mol)
C-Cl	O=[C]CB(O)O + [Cl]	352.7
C-C	O=[C]Cl + [CH2]B(O)O	359.9
C-B	[CH2]C(=O)Cl + O[B]O	430.2
B-O	O=C(Cl)C[B]O + [OH]	631.2
C-H	O=C(Cl)[CH]B(O)O + [H]	390.1
O-H	[O]B(O)CC(=O)Cl + [H]	492.0

O=C(Cl)CBr

bond	radicals formed	enthalpy of homolysis (kJ/mol)
C-Cl	O=[C]CBr + [Cl]	337.9
C-C	O=[C]Cl + [CH2]Br	339.5
C-Br	[CH2]C(=O)Cl + [Br]	255.0
C-H	O=C(Cl)[CH]Br + [H]	380.4

O=C(Cl)CC1CO1

bond	radicals formed	enthalpy of homolysis (kJ/mol)
C-Cl	O=[C]CC1CO1 + [Cl]	352.6
C-C	O=[C]Cl + [CH2]C1CO1	349.3
C-C	[CH2]C(=O)Cl + [CH]1CO1	379.7
C-H	O=C(Cl)[CH]C1CO1 + [H]	384.2
C-H	O=C(Cl)C[C]1CO1 + [H]	434.7
C-H	O=C(Cl)CC1[CH]O1 + [H]	435.0

O=C(Cl)CCCl

bond	radicals formed	enthalpy of homolysis (kJ/mol)
C-Cl	O=[C]CCCl + [Cl]	351.9
C-C	O=[C]Cl + [CH2]CCl	357.2
C-C	[CH2]C(=O)Cl + [CH2]Cl	348.4
C-Cl	[CH2]CC(=O)Cl + [Cl]	349.4
C-H	O=C(Cl)[CH]CCl + [H]	395.5
C-H	O=C(Cl)C[CH]Cl + [H]	410.4